Electron affinities of radicals, calculated (isolated molecules, 298.15 K, from a machine-learned potential, ±2 kJ/mol)

radical                   anion                      electron affinity (kJ/mol)
[CH2]C(=O)Nc1cccc(OCO)c1  [CH2-]C(=O)Nc1cccc(OCO)c1  214.7
CC(=O)[N]c1cccc(OCO)c1    CC(=O)[N-]c1cccc(OCO)c1    279.1
NC(=O)[C]1CCCC1S          NC(=O)[C-]1CCCC1S          161.0
NC(=O)C1CCCC1[S]          NC(=O)C1CCCC1[S-]          263.4